**Proton affinities, computed (isolated molecules, 298.15 K, from a machine-learned potential, ±0.6 kcal/mol)**

**COC(=O)C1c2sncc2OC(C(N)=O)N1C(F)(F)F**

ion formed: atom | proton affinity (kcal/mol)
COC(=O)C1c2s[nH+]cc2OC(C(N)=O)N1C(F)(F)F: N | 216.1
COC(=O)C1c2sncc2OC(C(N)=[OH+])N1C(F)(F)F: O | 211.1
COC(=O)C1c2sncc2OC(C(N)=O)[NH+]1C(F)(F)F: N | 201.0

**C(=CC12CCCC1CNC2)Oc1nnsn1**

C(=CC12CCCC1C[NH2+]C2)Oc1nnsn1: N | 233.4
C(=CC12CCCC1CNC2)Oc1nns[nH+]1: N | 197.5
C(=CC12CCCC1CNC2)Oc1n[nH+]sn1: N | 195.6

**CSCN(C)C(=O)CO**

CSCN(C)C(=[OH+])CO: O | 215.9
C[SH+]CN(C)C(=O)CO: S | 200.5